Geometry (calculated, isolated molecules, Å, at the energy minimum)

23
C10H8N2O2S
O -1.683 3.351 -1.400
S -0.426 2.950 -0.840
C 0.131 -0.621 0.821
C 0.982 -4.720 3.026
H 0.775 1.427 1.227
H 1.270 -1.182 2.544
H 0.445 2.476 -2.979
H -1.833 0.843 -2.128
C 0.785 3.054 -2.124
C 0.244 -2.714 1.501
N -0.531 -2.782 0.444
C -0.501 1.224 -0.488
H 0.860 4.108 -2.380
H 1.733 2.682 -1.747
H -1.929 -1.622 -1.711
O 0.107 3.614 0.314
N 0.674 -1.441 1.779
C 0.215 0.749 0.599
C -1.273 0.393 -1.321
H 1.278 -5.534 3.640
C -1.337 -0.967 -1.089
C -0.621 -1.479 -0.003
C 0.635 -3.811 2.315

Structure: C#Cc1nc2ccc(S(C)(=O)=O)cc2[nH]1

26
C12H12N2
H 1.532 -1.712 -0.067
C 0.488 0.144 -0.278
C 2.865 3.468 -1.890
H -2.729 -3.072 0.599
C -0.832 0.410 0.125
H -1.864 -2.348 2.807
C -0.562 2.632 -0.680
H 3.341 4.326 -2.339
C 1.303 1.092 -0.877
H 0.275 -3.634 0.998
H 3.502 2.637 -1.619
C -1.949 -3.670 1.043
C -1.370 1.677 -0.084
H -0.953 3.627 -0.849
C 0.766 2.365 -1.072
C -0.467 -1.633 0.637
C 1.546 3.455 -1.673
C -0.595 -3.008 1.133
H -1.966 -4.725 0.819
H 2.310 0.856 -1.193
H -2.384 1.902 0.213
C -1.429 -3.235 2.373
N -1.402 -0.719 0.692
H -1.088 -3.990 3.064
H 0.971 4.334 -1.944
N 0.692 -1.179 0.060

Structure: C=Cc1ccc2nc(C3CC3)[nH]c2c1

24
C10H11N3
H 3.607 -0.635 1.488
C -0.806 0.787 0.187
C 1.258 -0.520 0.388
C -2.999 -0.867 -2.127
C 3.051 0.200 1.902
H -3.582 -0.021 -2.493
H -2.000 -1.140 -3.892
C -1.928 -0.336 -1.233
H 1.866 -1.371 0.114
C 3.618 0.913 2.880
C -0.007 -0.315 -0.154
C 0.920 1.524 1.655
C 1.724 0.412 1.312
N -2.410 -1.712 -3.166
N -2.004 0.751 -0.511
H 1.302 2.246 2.363
C -0.332 1.724 1.108
H 4.606 0.664 3.238
H -0.524 -1.855 -1.577
H -0.932 2.582 1.375
N -0.757 -1.021 -1.068
H -3.126 -2.272 -3.606
H 3.122 1.751 3.349
H -3.667 -1.489 -1.529

Structure: C=Cc1ccc2nc(CN)[nH]c2c1

19
C9H7FN2
C -0.049 -1.145 3.222
C 0.692 -0.997 1.266
H 0.838 0.682 -3.588
C -0.866 0.581 0.225
C -0.597 1.237 -2.125
C -0.145 0.462 -0.963
H -0.461 1.872 -4.123
H 2.276 -1.758 0.023
N 0.905 -1.613 2.500
H -1.683 0.181 3.044
H 1.532 -0.467 -1.942
H -1.477 1.847 -1.954
C -0.429 -0.155 1.316
H -1.732 1.227 0.279
C 1.411 -1.114 0.078
C -0.040 1.261 -3.340
N -0.897 -0.272 2.616
C 0.983 -0.384 -1.016
F -0.260 -1.443 4.483

Structure: C=Cc1ccc2nc(F)[nH]c2c1